## Electron affinities of radicals, calculated (isolated molecules, 298.15 K, ±1.9 kJ/mol)

| radical | anion | electron affinity (kJ/mol) |
| --- | --- | --- |
| NC(C[S])CBr | NC(C[S-])CBr | 237 |
| [S]c1cc(C2CC2)no1 | [S-]c1cc(C2CC2)no1 | 270 |